Bond strengths, computed (isolated molecules, 298.15 K, some bonds left out, from a machine-learned potential, ±0.7 kcal/mol)

C=CC1(S(=O)(=O)Nc2n[nH]cc2COC)CCCCC1:

| bond | radicals formed | bond dissociation enthalpy (kcal/mol) |
| --- | --- | --- |
| C-S | C=C[C]1CCCCC1 + COCc1c[nH]nc1N[S](=O)=O | 56.7 |
| N-S | C=CC1([S](=O)=O)CCCCC1 + COCc1c[nH]nc1[NH] | 57.5 |
| C-O | [CH2]c1c[nH]nc1NS(=O)(=O)C1(C=C)CCCCC1 + methoxy radical (C[O]) | 75.5 |
| C-O | C=CC1(S(=O)(=O)Nc2n[nH]cc2C[O])CCCCC1 + methyl radical ([CH3]) | 82.8 |
| C-H | C=CC1(S(=O)(=O)Nc2n[nH]cc2[CH]OC)CCCCC1 + hydrogen atom ([H]) | 87.3 |
| C-C | vinyl radical ([CH]=C) + COCc1c[nH]nc1NS(=O)(=O)[C]1CCCCC1 | 93.3 |
| C-H | [CH2]OCc1c[nH]nc1NS(=O)(=O)C1(C=C)CCCCC1 + hydrogen atom ([H]) | 94.5 |
| C-H | C=CC1(S(=O)(=O)Nc2n[nH]cc2COC)CC[CH]CC1 + hydrogen atom ([H]) | 96.9 |
| C-H | C=CC1(S(=O)(=O)Nc2n[nH]cc2COC)[CH]CCCC1 + hydrogen atom ([H]) | 97.1 |
| N-H | C=CC1(S(=O)(=O)NC2=N[N]C=C2COC)CCCCC1 + hydrogen atom ([H]) | 97.6 |
| C-H | C=CC1(S(=O)(=O)Nc2n[nH]cc2COC)C[CH]CCC1 + hydrogen atom ([H]) | 98.9 |
| C-C | C=CC1(S(=O)(=O)Nc2[c]c[nH]n2)CCCCC1 + [CH2]OC | 107.5 |
| C-N | C=CC1(S([NH])(=O)=O)CCCCC1 + COCc1[c]n[nH]c1 | 108.5 |
| C-H | C=[C]C1(S(=O)(=O)Nc2n[nH]cc2COC)CCCCC1 + hydrogen atom ([H]) | 108.6 |
| C-H | [CH]=CC1(S(=O)(=O)Nc2n[nH]cc2COC)CCCCC1 + hydrogen atom ([H]) | 111.2 |
| C-H | C=CC1(S(=O)(=O)Nc2n[nH][c]c2COC)CCCCC1 + hydrogen atom ([H]) | 119.2 |

C=CC1(SC)CCNC1:

| bond | radicals formed | bond dissociation enthalpy (kcal/mol) |
| --- | --- | --- |
| C-S | C=C[C]1CCNC1 + C[S] | 57.4 |
| C-S | C=CC1([S])CCNC1 + methyl radical ([CH3]) | 74.6 |
| C-H | C=CC1(SC)[CH]NCC1 + hydrogen atom ([H]) | 90.5 |
| N-H | C=CC1(SC)CC[N]C1 + hydrogen atom ([H]) | 92.5 |
| C-H | C=CC1(SC)C[CH]NC1 + hydrogen atom ([H]) | 92.6 |
| C-C | vinyl radical ([CH]=C) + CS[C]1CCNC1 | 93.7 |
| C-H | [CH2]SC1(C=C)CCNC1 + hydrogen atom ([H]) | 93.8 |
| C-H | C=CC1(SC)[CH]CNC1 + hydrogen atom ([H]) | 96.9 |
| C-H | C=[C]C1(SC)CCNC1 + hydrogen atom ([H]) | 107.9 |
| C-H | [CH]=CC1(SC)CCNC1 + hydrogen atom ([H]) | 110.8 |

C=CC12CCCCCC1c1ncn(C=O)c1C2:

| bond | radicals formed | bond dissociation enthalpy (kcal/mol) |
| --- | --- | --- |
| C-N | C=CC12CCCCCC1C1=C(C2)[N]C=N1 + formyl radical ([CH]=O) | 78.1 |
| C-H | C=CC12[CH]c3c(ncn3C=O)C1CCCCC2 + hydrogen atom ([H]) | 84.9 |
| C-H | C=CC12CCCCC[C]1c1ncn(C=O)c1C2 + hydrogen atom ([H]) | 85.5 |
| C-C | vinyl radical ([CH]=C) + O=Cn1cnc2c1C[C]1CCCCCC12 | 93.7 |
| C-H | C=CC12CCCCCC1c1ncn([C]=O)c1C2 + hydrogen atom ([H]) | 95.7 |
| C-H | C=CC12C[CH]CCCC1c1ncn(C=O)c1C2 + hydrogen atom ([H]) | 97.6 |
| C-H | C=CC12[CH]CCCCC1c1ncn(C=O)c1C2 + hydrogen atom ([H]) | 97.7 |
| C-H | C=CC12CCCC[CH]C1c1ncn(C=O)c1C2 + hydrogen atom ([H]) | 97.9 |
| C-H | C=CC12CCC[CH]CC1c1ncn(C=O)c1C2 + hydrogen atom ([H]) | 98.3 |
| C-H | C=CC12CC[CH]CCC1c1ncn(C=O)c1C2 + hydrogen atom ([H]) | 98.4 |
| C-H | C=[C]C12CCCCCC1c1ncn(C=O)c1C2 + hydrogen atom ([H]) | 106.9 |
| C-H | [CH]=CC12CCCCCC1c1ncn(C=O)c1C2 + hydrogen atom ([H]) | 110.1 |
| C-H | C=CC12CCCCCC1c1n[c]n(C=O)c1C2 + hydrogen atom ([H]) | 115.7 |

C=CC12CCCNC1(C(CO)NC(=O)c1ccccc1)CCC2:

| bond | radicals formed | bond dissociation enthalpy (kcal/mol) |
| --- | --- | --- |
| C-C | C=CC12CCCN[C]1CCC2 + O=C(N[CH]CO)c1ccccc1 | 76.1 |
| C-C | C=CC12CCCNC1([CH]NC(=O)c1ccccc1)CCC2 + [CH2]O | 83.8 |
| C-H | C=CC12CCCNC1(C([CH]O)NC(=O)c1ccccc1)CCC2 + hydrogen atom ([H]) | 94.2 |
| C-H | C=CC12CC[CH]NC1(C(CO)NC(=O)c1ccccc1)CCC2 + hydrogen atom ([H]) | 94.2 |
| C-C | vinyl radical ([CH]=C) + O=C(NC(CO)C12CCC[C]1CCCN2)c1ccccc1 | 95.3 |
| C-H | C=CC12CCCNC1([C](CO)NC(=O)c1ccccc1)CCC2 + hydrogen atom ([H]) | 95.8 |
| C-N | C=CC12CCCNC1([CH]CO)CCC2 + [NH]C(=O)c1ccccc1 | 96.3 |
| N-H | C=CC12CCC[N]C1(C(CO)NC(=O)c1ccccc1)CCC2 + hydrogen atom ([H]) | 96.4 |
| C-N | C=CC12CCCNC1(C([NH])CO)CCC2 + O=[C]c1ccccc1 | 97.0 |
| C-O | [CH2]C(NC(=O)c1ccccc1)C12CCCC1(C=C)CCCN2 + hydroxyl radical ([OH]) | 97.2 |
| C-H | C=CC12C[CH]CC1(C(CO)NC(=O)c1ccccc1)NCCC2 + hydrogen atom ([H]) | 98.0 |
| C-H | C=CC12CC[CH]C1(C(CO)NC(=O)c1ccccc1)NCCC2 + hydrogen atom ([H]) | 100.2 |
| C-H | C=CC12C[CH]CNC1(C(CO)NC(=O)c1ccccc1)CCC2 + hydrogen atom ([H]) | 102.2 |
| C-H | C=CC12[CH]CCNC1(C(CO)NC(=O)c1ccccc1)CCC2 + hydrogen atom ([H]) | 102.8 |
| C-H | C=CC12[CH]CCC1(C(CO)NC(=O)c1ccccc1)NCCC2 + hydrogen atom ([H]) | 102.9 |
| N-H | C=CC12CCCNC1(C(CO)[N]C(=O)c1ccccc1)CCC2 + hydrogen atom ([H]) | 105.7 |
| C-C | C=CC12CCCNC1(C(CO)N[C]=O)CCC2 + phenyl radical ([c]1ccccc1) | 106.0 |
| C-H | C=[C]C12CCCNC1(C(CO)NC(=O)c1ccccc1)CCC2 + hydrogen atom ([H]) | 108.1 |
| O-H | C=CC12CCCNC1(C(C[O])NC(=O)c1ccccc1)CCC2 + hydrogen atom ([H]) | 110.8 |
| C-H | [CH]=CC12CCCNC1(C(CO)NC(=O)c1ccccc1)CCC2 + hydrogen atom ([H]) | 111.2 |
| C-H | C=CC12CCCNC1(C(CO)NC(=O)c1cc[c]cc1)CCC2 + hydrogen atom ([H]) | 114.6 |
| C-H | C=CC12CCCNC1(C(CO)NC(=O)c1[c]cccc1)CCC2 + hydrogen atom ([H]) | 114.8 |
| C-H | C=CC12CCCNC1(C(CO)NC(=O)c1c[c]ccc1)CCC2 + hydrogen atom ([H]) | 116.1 |